# Reaction thermochemistry (calculated, isolated molecules, 298.15 K, ±0.03 eV)

reaction,type,reaction enthalpy (eV),ΔG (eV)
CCC1CC(OC(C)=O)OC1=O + chlorine (ClCl) = CCC1CC(Cl)(OC(C)=O)OC1=O + hydrogen chloride (Cl),chlorination of a saturated carbon,-1.182,-1.139
CCC1CC(OC(C)=O)OC1=O + methane (C) = ethane (CC) + CC(=O)OC1CC(C)C(=O)O1,exchange of groups with methane,0.122,0.082
CCC1CC(OC(C)=O)OC1=O + chlorine (ClCl) = CCC1(Cl)CC(OC(C)=O)OC1=O + hydrogen chloride (Cl),chlorination of a saturated carbon,-1.177,-1.139
CCC1CC(OC(C)=O)OC1=O + water (O) = acetic acid (CC(=O)O) + CCC1CC(O)OC1=O,hydrolysis of the C(=O)-O bond,-0.003,-0.062
CCC1CC(S(C)(=O)=O)C(=O)O1 + methane (C) = ethane (CC) + CC1CC(S(C)(=O)=O)C(=O)O1,exchange of groups with methane,0.124,0.089
CCC1CC(S(C)(=O)=O)C(=O)O1 + chlorine (ClCl) = CCC1CC(S(=O)(=O)CCl)C(=O)O1 + hydrogen chloride (Cl),chlorination of a saturated carbon,-0.973,-0.936
CCC1CC(S(C)(=O)=O)C(=O)O1 + chlorine (ClCl) = CS(=O)(=O)C1CC(CCCl)OC1=O + hydrogen chloride (Cl),chlorination of a saturated carbon,-1.206,-1.170
CCC1CC(S(C)(=O)=O)OC1=O + chlorine (ClCl) = CCC1CC(S(=O)(=O)CCl)OC1=O + hydrogen chloride (Cl),chlorination of a saturated carbon,-0.974,-0.939
CCC1CC(S(C)(=O)=O)OC1=O + methane (C) = ethane (CC) + CC1CC(S(C)(=O)=O)OC1=O,exchange of groups with methane,0.126,0.085
CCC1CC(S(C)(=O)=O)OC1=O + chlorine (ClCl) = CCC1C(=O)OC(S(C)(=O)=O)C1Cl + hydrogen chloride (Cl),chlorination of a saturated carbon,-1.168,-1.132
CCC1CC(S)OC1=O + chlorine (ClCl) = CCC1(Cl)CC(S)OC1=O + hydrogen chloride (Cl),chlorination of a saturated carbon,-1.227,-1.190
CCC1CC(S)OC1=O + methane (C) = ethane (CC) + CC1CC(S)OC1=O,exchange of groups with methane,0.122,0.086
CCC1CC(S)OC1=O + chlorine (ClCl) = CCC1C(=O)OC(S)C1Cl + hydrogen chloride (Cl),chlorination of a saturated carbon,-1.211,-1.178
CCC1CC(SC)OC1=O + chlorine (ClCl) = CCC1C(=O)OC(SC)C1Cl + hydrogen chloride (Cl),chlorination of a saturated carbon,-1.222,-1.187
CCC1CC(SC)OC1=O + chlorine (ClCl) = CSC1CC(CCCl)C(=O)O1 + hydrogen chloride (Cl),chlorination of a saturated carbon,-1.234,-1.198
CCC1CC(SC)OC1=O + methane (C) = ethane (CC) + CSC1CC(C)C(=O)O1,exchange of groups with methane,0.122,0.086
CCC1CC(SC)OC1=O + hydrogen peroxide (OO) = CCC1CC(S(C)=O)OC1=O + water (O),oxidation of the sulfur atom with hydrogen peroxide,-2.178,-2.096
CCC1CC([N+](=O)[O-])C(=O)O1 + methane (C) = ethane (CC) + CC1CC([N+](=O)[O-])C(=O)O1,exchange of groups with methane,0.126,0.090
CCC1CC([N+](=O)[O-])C(=O)O1 + chlorine (ClCl) = O=C1OC(CCCl)CC1[N+](=O)[O-] + hydrogen chloride (Cl),chlorination of a saturated carbon,-1.217,-1.185
CCC1CC([N+](=O)[O-])C(=O)O1 + chlorine (ClCl) = CC(Cl)C1CC([N+](=O)[O-])C(=O)O1 + hydrogen chloride (Cl),chlorination of a saturated carbon,-1.299,-1.268
CCC1CC([N+](=O)[O-])C(=O)O1 + 3 hydrogen ([H][H]) = CCC1CC(N)C(=O)O1 + 2 water (O),reduction of the nitro group with hydrogen,-4.747,-4.606
CCC1CC([N+](=O)[O-])OC1=O + chlorine (ClCl) = CCC1(Cl)CC([N+](=O)[O-])OC1=O + hydrogen chloride (Cl),chlorination of a saturated carbon,-1.107,-1.063
CCC1CC([N+](=O)[O-])OC1=O + chlorine (ClCl) = O=C1OC([N+](=O)[O-])CC1CCCl + hydrogen chloride (Cl),chlorination of a saturated carbon,-1.215,-1.179
CCC1CC([N+](=O)[O-])OC1=O + methane (C) = ethane (CC) + CC1CC([N+](=O)[O-])OC1=O,exchange of groups with methane,0.126,0.089
CCC1CC([N+](=O)[O-])OC1=O + 3 hydrogen ([H][H]) = CCC1CC(N)OC1=O + 2 water (O),reduction of the nitro group with hydrogen,-4.833,-4.686
CCC1CCC(=O)O1 + chlorine (ClCl) = O=C1CCC(CCCl)O1 + hydrogen chloride (Cl),chlorination of a saturated carbon,-1.239,-1.213
CCC1CCC(=O)O1 + chlorine (ClCl) = CCC1OC(=O)CC1Cl + hydrogen chloride (Cl),chlorination of a saturated carbon,-1.246,-1.225
CCC1CCC(=O)O1 + methane (C) = ethane (CC) + CC1CCC(=O)O1,exchange of groups with methane,0.122,0.088
CN(C)C1CC(Br)OC1=O + hydrogen chloride (Cl) = CN(C)C1CC(Cl)OC1=O + hydrogen bromide (Br),exchange of bromine for chlorine,0.052,0.050
CN(C)C1CC(Br)OC1=O + chlorine (ClCl) = CN(CCl)C1CC(Br)OC1=O + hydrogen chloride (Cl),chlorination of a saturated carbon,-1.433,-1.390
CN(C)C1CC(Br)OC1=O + chlorine (ClCl) = CN(C)C1C(=O)OC(Br)C1Cl + hydrogen chloride (Cl),chlorination of a saturated carbon,-1.100,-1.072
CN(C)C1CC(Br)OC1=O + ammonia (N) = CN(C)C1CC(N)OC1=O + hydrogen bromide (Br),exchange of bromine for amino,-0.143,-0.098
CN(C)C1CC(Br)OC1=O = CN(C)C1C=COC1=O + hydrogen bromide (Br),loss of hydrogen bromide,0.723,0.255
CN(C)C1CC(C#N)C(=O)O1 + chlorine (ClCl) = CN(C)C1(Cl)CC(C#N)C(=O)O1 + hydrogen chloride (Cl),chlorination of a saturated carbon,-1.443,-1.417
CN(C)C1CC(C#N)C(=O)O1 + methane (C) = hydrogen cyanide (C#N) + CC1CC(N(C)C)OC1=O,exchange of groups with methane,0.155,0.142
CN(C)C1CC(C#N)C(=O)O1 + chlorine (ClCl) = CN(C)C1CC(Cl)(C#N)C(=O)O1 + hydrogen chloride (Cl),chlorination of a saturated carbon,-0.987,-0.976
CN(C)C1CC(C#N)C(=O)O1 + water (O) = CN(C)C1CC(C(N)=O)C(=O)O1,addition of water to the C≡N bond,-1.082,-0.570
CN(C)C1CC(C#N)OC1=O + methane (C) = hydrogen cyanide (C#N) + CC1CC(N(C)C)C(=O)O1,exchange of groups with methane,0.044,0.031
CN(C)C1CC(C#N)OC1=O + chlorine (ClCl) = CN(C)C1C(=O)OC(C#N)C1Cl + hydrogen chloride (Cl),chlorination of a saturated carbon,-1.132,-1.110
CN(C)C1CC(C#N)OC1=O + chlorine (ClCl) = CN(C)C1CC(Cl)(C#N)OC1=O + hydrogen chloride (Cl),chlorination of a saturated carbon,-1.161,-1.129
CN(C)C1CC(C#N)OC1=O + water (O) = CN(C)C1CC(C(N)=O)OC1=O,addition of water to the C≡N bond,-1.050,-0.552
CN(C)C1CC(C(=O)O)OC1=O + methanol (CO) = COC(=O)C1CC(N(C)C)C(=O)O1 + water (O),esterification with methanol,-0.212,-0.196
CN(C)C1CC(C(=O)O)OC1=O + methane (C) = CC1CC(N(C)C)C(=O)O1 + formic acid (O=CO),exchange of groups with methane,0.190,0.065
CN(C)C1CC(C(=O)O)OC1=O + chlorine (ClCl) = CN(C)C1(Cl)CC(C(=O)O)OC1=O + hydrogen chloride (Cl),chlorination of a saturated carbon,-1.396,-1.395
CN(C)C1CC(C(=O)O)OC1=O + chlorine (ClCl) = CN(C)C1C(=O)OC(C(=O)O)C1Cl + hydrogen chloride (Cl),chlorination of a saturated carbon,-1.143,-1.143
CN(C)C1CC(C(=O)O)OC1=O + methylamine (CN) = CNC(=O)C1CC(N(C)C)C(=O)O1 + water (O),condensation of the acid with methylamine,-0.445,-0.458
CN(C)C1CC(C(=O)O)OC1=O = CN(C)C1CCOC1=O + carbon dioxide (O=C=O),loss of carbon dioxide,-0.305,-0.808